Deprotonation enthalpies (calculated, gas phase, 298.15 K, ±0.5 kcal/mol):

N#CC1COCO1

{"ion_formed": "N#C[C-]1COCO1", "atom": "C", "deprotonation_enthalpy_kcal_per_mol": 365.3}

N#CCC1COCO1

{"ion_formed": "N#C[CH-]C1COCO1", "atom": "C", "deprotonation_enthalpy_kcal_per_mol": 360.3}

NCC1COCO1

{"ion_formed": "[NH-]CC1COCO1", "atom": "N", "deprotonation_enthalpy_kcal_per_mol": 389.4}

Nc1ccc(C2COCO2)cc1

{"ion_formed": "[NH-]c1ccc(C2COCO2)cc1", "atom": "N", "deprotonation_enthalpy_kcal_per_mol": 361.9}

O=C(O)CC1COCO1

{"ion_formed": "O=C([O-])CC1COCO1", "atom": "O", "deprotonation_enthalpy_kcal_per_mol": 338.3}
{"ion_formed": "O=C(O)[CH-]C1COCO1", "atom": "C", "deprotonation_enthalpy_kcal_per_mol": 357.7}

OB(O)C1COCO1

{"ion_formed": "[O-]B(O)C1COCO1", "atom": "O", "deprotonation_enthalpy_kcal_per_mol": 353.3}